# Bond dissociation enthalpies, computed (gas phase, 298.15 K, some bonds left out, machine-learned potential, ±1.9 kJ/mol)

## 2-cyanomethylthiophene (N#CCc1cccs1)

bond: radicals formed; bond dissociation enthalpy (kJ/mol)
C-H: N#CCc1cc[c]s1 + hydrogen atom ([H]); 491
C-H: N#CCc1c[c]cs1 + hydrogen atom ([H]); 485
C-H: N#CCc1[c]ccs1 + hydrogen atom ([H]); 484
C-C: [C]#N + [CH2]c1cccs1; 432
C-C: [CH2]C#N + [c]1cccs1; 412
C-H: N#C[CH]c1cccs1 + hydrogen atom ([H]); 331

## O=C(NBr)NCO

O-H: [O]CNC(=O)NBr + hydrogen atom ([H]); 450
N-H: O=C([N]CO)NBr + hydrogen atom ([H]); 447
C-N: [NH]C(=O)NBr + [CH2]O; 404
N-H: O=C([N]Br)NCO + hydrogen atom ([H]); 398
C-H: O=C(NBr)N[CH]O + hydrogen atom ([H]); 395
C-O: [CH2]NC(=O)NBr + hydroxyl radical ([OH]); 391
C-N: O=[C]NCO + [NH]Br; 351
Br-N: [NH]C(=O)NCO + bromine atom ([Br]); 219

## NCNC(=O)CC(N)=O

N-H: [NH]C(=O)CC(=O)NCN + hydrogen atom ([H]); 480
N-H: NC[N]C(=O)CC(N)=O + hydrogen atom ([H]); 460
N-H: [NH]CNC(=O)CC(N)=O + hydrogen atom ([H]); 426
C-N: NCNC(=O)C[C]=O + amino radical ([NH2]); 424
C-N: [NH]CN + NC(=O)C[C]=O; 418
C-N: [CH2]N + [NH]C(=O)CC(N)=O; 396
C-H: N[CH]NC(=O)CC(N)=O + hydrogen atom ([H]); 390
C-H: NCNC(=O)[CH]C(N)=O + hydrogen atom ([H]); 389
C-C: NCN[C]=O + [CH2]C(N)=O; 363
C-C: [CH2]C(=O)NCN + N[C]=O; 360
C-N: amino radical ([NH2]) + [CH2]NC(=O)CC(N)=O; 346

## C=CC=CC(=C)O

C-C: [CH]=CC=C + C=[C]O; 491
C-C: vinyl radical ([CH]=C) + [CH]=CC(=C)O; 490
C-H: [CH]=C(O)C=CC=C + hydrogen atom ([H]); 477
C-H: [CH]=CC=CC(=C)O + hydrogen atom ([H]); 468
C-H: C=CC=[C]C(=C)O + hydrogen atom ([H]); 449
C-H: C=C[C]=CC(=C)O + hydrogen atom ([H]); 431
C-H: C=[C]C=CC(=C)O + hydrogen atom ([H]); 405
C-O: C=[C]C=CC=C + hydroxyl radical ([OH]); 403
O-H: C=CC=CC(=C)[O] + hydrogen atom ([H]); 360

## C=CC(O)OC

C-H: [CH]=CC(O)OC + hydrogen atom ([H]); 468
C-H: C=[C]C(O)OC + hydrogen atom ([H]); 463
O-H: C=CC([O])OC + hydrogen atom ([H]); 447
C-C: vinyl radical ([CH]=C) + CO[CH]O; 413
C-H: [CH2]OC(O)C=C + hydrogen atom ([H]); 407
C-O: C=CC([O])O + methyl radical ([CH3]); 353
C-O: C=C[CH]OC + hydroxyl radical ([OH]); 352
C-H: C=C[C](O)OC + hydrogen atom ([H]); 347
C-O: C=C[CH]O + methoxy radical (C[O]); 311

## NC(N)C(=O)OCC=O

N-H: [NH]C(N)C(=O)OCC=O + hydrogen atom ([H]); 428
C-O: NC(N)[C]=O + [O]CC=O; 414
C-H: NC(N)C(=O)O[CH]C=O + hydrogen atom ([H]); 372
C-H: NC(N)C(=O)OC[C]=O + hydrogen atom ([H]); 372
C-C: N[CH]N + O=[C]OCC=O; 363
C-C: [CH2]OC(=O)C(N)N + formyl radical ([CH]=O); 339
C-H: N[C](N)C(=O)OCC=O + hydrogen atom ([H]); 312
C-N: amino radical ([NH2]) + N[CH]C(=O)OCC=O; 287

## COCC(C)[N+](=O)[O-]

C-H: [CH2]C(COC)[N+](=O)[O-] + hydrogen atom ([H]); 431
C-H: [CH2]OCC(C)[N+](=O)[O-] + hydrogen atom ([H]); 406
C-H: COC[C](C)[N+](=O)[O-] + hydrogen atom ([H]); 395
C-H: CO[CH]C(C)[N+](=O)[O-] + hydrogen atom ([H]); 394
C-C: COC[CH][N+](=O)[O-] + methyl radical ([CH3]); 384
C-O: methoxy radical (C[O]) + [CH2]C(C)[N+](=O)[O-]; 362
C-O: methyl radical ([CH3]) + CC(C[O])[N+](=O)[O-]; 356
C-C: [CH2]OC + C[CH][N+](=O)[O-]; 348
C-N: C[CH]COC + O=[N+][O-]; 262